## Conformers (computed, gas phase, atoms numbered as in the SMILES, hydrogens last, ±0.1 kcal/mol)

### C[C@@H]1CC[C@@H](C(C)(C)[C@@](Cl)(NN)NO)CCN1C#N

conformer,shape,ΔE (kcal/mol)
1,C4-C5-C6-C7 -65°; C5-C6-C9-Cl10 43°; C6-C9-N11-N12 -88°; C9-N11-N12-H36 -34°; C6-C9-N13-O14 -174°; hydrogen bond N11-H···O14 2.06 Å,0.00
2,C4-C5-C6-C7 -67°; C5-C6-C9-Cl10 -87°; C6-C9-N11-N12 169°; C9-N11-N12-H36 -91°; C6-C9-N13-O14 -91°,0.59
3,C4-C5-C6-C7 -63°; C5-C6-C9-Cl10 178°; C6-C9-N11-N12 -161°; C9-N11-N12-H36 37°; C6-C9-N13-O14 -180°,0.83
4,C4-C5-C6-C7 -179°; C5-C6-C9-Cl10 170°; C6-C9-N11-N12 178°; C9-N11-N12-H36 99°; C6-C9-N13-O14 70°,1.92

### C[C@@H]1CC[C@@H](C(C)(C)[C@](Cl)(NN)NO)CCN1C#N

conformer,shape,ΔE (kcal/mol)
1,C4-C5-C6-C7 180°; C5-C6-C9-Cl10 167°; C6-C9-N11-N12 68°; C9-N11-N12-H36 -166°; C6-C9-N13-O14 180°; hydrogen bond N11-H···O14 2.09 Å,0.00
2,C4-C5-C6-C7 -70°; C5-C6-C9-Cl10 168°; C6-C9-N11-N12 158°; C9-N11-N12-H36 74°; C6-C9-N13-O14 174°; hydrogen bond N12-H···O14 2.26 Å,1.35
3,C4-C5-C6-C7 -64°; C5-C6-C9-Cl10 -75°; C6-C9-N11-N12 177°; C9-N11-N12-H36 -83°; C6-C9-N13-O14 -78°,1.52
4,C4-C5-C6-C7 155°; C5-C6-C9-Cl10 -65°; C6-C9-N11-N12 168°; C9-N11-N12-H36 78°; C6-C9-N13-O14 60°,1.75
5,C4-C5-C6-C7 32°; C5-C6-C9-Cl10 -68°; C6-C9-N11-N12 71°; C9-N11-N12-H36 -162°; C6-C9-N13-O14 176°; hydrogen bond N11-H···O14 2.05 Å,3.38

### C[C@@H]1CC[C@H](C(C)(C)[C@](Cl)(NN)NO)CCN1C#N

conformer,shape,ΔE (kcal/mol)
1,C4-C5-C6-C7 65°; C5-C6-C9-Cl10 80°; C6-C9-N11-N12 -175°; C9-N11-N12-H36 169°; C6-C9-N13-O14 92°,0.00
2,C4-C5-C6-C7 -52°; C5-C6-C9-Cl10 -173°; C6-C9-N11-N12 72°; C9-N11-N12-H36 35°; C6-C9-N13-O14 178°; hydrogen bond N11-H···O14 2.09 Å,1.01
3,C4-C5-C6-C7 -73°; C5-C6-C9-Cl10 -79°; C6-C9-N11-N12 -92°; C9-N11-N12-H36 -92°; C6-C9-N13-O14 171°,1.34
4,C4-C5-C6-C7 -177°; C5-C6-C9-Cl10 80°; C6-C9-N11-N12 -84°; C9-N11-N12-H36 155°; C6-C9-N13-O14 173°,1.64
5,C4-C5-C6-C7 167°; C5-C6-C9-Cl10 166°; C6-C9-N11-N12 168°; C9-N11-N12-H36 -32°; C6-C9-N13-O14 -79°,2.18